## Geometry and vibrations (computed, isolated molecules, Å, at the energy minimum)

### COC(=O)C/C=C\CS, C6H10O2S

19
C6H10O2S
C -2.874 1.220 -1.021
O -1.984 0.105 -1.162
C -1.165 -0.084 -0.119
O -1.180 0.603 0.872
C -0.201 -1.220 -0.358
C 1.097 -0.659 -0.875
C 2.155 -0.336 -0.127
C 2.266 -0.488 1.353
S 2.103 1.111 2.213
H -3.455 1.245 -1.936
H -3.519 1.079 -0.158
H -2.308 2.139 -0.898
H -0.064 -1.730 0.592
H -0.629 -1.913 -1.079
H 1.135 -0.459 -1.939
H 3.009 0.114 -0.617
H 1.535 -1.180 1.760
H 3.257 -0.847 1.627
H 0.821 1.301 1.873

Vibrational wavenumbers, cm⁻¹: 22, 31, 76, 119, 159, 200, 232, 278, 313, 341, 436, 472, 543, 633, 688, 755, 806, 816, 883, 944, 983, 997, 1018, 1052, 1095, 1179, 1186, 1219, 1227, 1268, 1279, 1292, 1346, 1426, 1474, 1481, 1497, 1498, 1508, 1703, 1784, 2690, 3069, 3076, 3087, 3133, 3146, 3152, 3162, 3182, 3184
Zero-point energy: 96.0 kcal/mol
Entropy at 298.15 K (vibrations below 60 cm^-1 counted as 60): 427.5 J/(mol K)
Rotational constants (GHz): 2.408, 0.733, 0.612

### COC/C=C\CC(=O)OC, C7H12O3

22
C7H12O3
C 0.336 -1.579 -1.589
O -0.462 -0.412 -1.627
C -1.810 -0.680 -1.286
C -1.999 -1.066 0.160
C -1.532 -0.344 1.180
C -0.791 0.946 1.018
C 0.707 0.756 1.032
O 1.287 -0.264 1.302
O 1.331 1.902 0.717
C 2.759 1.813 0.713
H 0.410 -1.979 -0.576
H -0.071 -2.344 -2.258
H 1.328 -1.296 -1.931
H -2.356 0.236 -1.514
H -2.203 -1.470 -1.934
H -2.518 -1.992 0.370
H -1.666 -0.713 2.188
H -1.043 1.443 0.083
H -1.034 1.639 1.825
H 3.124 1.533 1.698
H 3.113 2.800 0.440
H 3.089 1.073 -0.011

Vibrational wavenumbers, cm⁻¹: 23, 56, 76, 125, 141, 159, 169, 209, 241, 288, 352, 396, 443, 476, 578, 650, 716, 768, 897, 919, 945, 979, 992, 1002, 1054, 1106, 1146, 1185, 1188, 1207, 1214, 1230, 1237, 1277, 1320, 1370, 1392, 1432, 1468, 1478, 1479, 1496, 1498, 1504, 1508, 1516, 1707, 1795, 3002, 3012, 3058, 3066, 3078, 3079, 3118, 3142, 3147, 3164, 3179, 3186
Zero-point energy: 116.7 kcal/mol
Entropy at 298.15 K (vibrations below 60 cm^-1 counted as 60): 443.9 J/(mol K)
Rotational constants (GHz): 2.079, 0.901, 0.760